# Conformers (computed, gas phase, atoms numbered as in the SMILES, hydrogens last, ±0.4 kJ/mol)

## CS(=O)(=O)C=C=CCc1ccc(N)cc1

conformer,shape,relative energy (kJ/mol)
1,C1-S2-C5-C6 112°; C6-C7-C8-C9 10°; C7-C8-C9-C10 -92°; C11-C12-N13-H25 -26°,0.00
2,C1-S2-C5-C6 110°; C6-C7-C8-C9 3°; C7-C8-C9-C10 110°; C11-C12-N13-H25 158°,4.99
3,C1-S2-C5-C6 -27°; C6-C7-C8-C9 -20°; C7-C8-C9-C10 -105°; C11-C12-N13-H25 26°,6.75
4,C1-S2-C5-C6 -37°; C6-C7-C8-C9 100°; C7-C8-C9-C10 103°; C11-C12-N13-H25 26°,6.79
5,C1-S2-C5-C6 106°; C6-C7-C8-C9 -120°; C7-C8-C9-C10 51°; C11-C12-N13-H25 156°,11.59

## C[S@@](=O)C=C=CCC#N

conformer,shape,relative energy (kJ/mol)
1,C1-S2-C4-C5 122°; C5-C6-C7-C8 123°,0.00
2,C1-S2-C4-C5 121°; C5-C6-C7-C8 -128°,0.77
3,C1-S2-C4-C5 12°; C5-C6-C7-C8 113°,1.19
4,C1-S2-C4-C5 123°; C5-C6-C7-C8 -124°,1.45
5,C1-S2-C4-C5 10°; C5-C6-C7-C8 -110°,1.92

16
C[S@@](=O)C=C=CCC#N conformer 1, 0.00 kJ/mol
C 2.06 -2.03 1.60
S 1.49 -1.64 -0.06
O 1.15 -2.94 -0.69
C -0.06 -0.91 0.48
C -0.34 0.32 0.14
C -0.59 1.54 -0.24
C -1.25 1.86 -1.56
C -2.47 2.65 -1.36
N -3.42 3.28 -1.19
H 3.01 -2.55 1.48
H 1.34 -2.68 2.08
H 2.20 -1.11 2.16
H -0.74 -1.56 1.02
H -0.32 2.37 0.41
H -1.50 0.95 -2.09
H -0.57 2.44 -2.18

16
C[S@@](=O)C=C=CCC#N conformer 2, 0.77 kJ/mol
C 2.73 0.66 -1.60
S 1.76 -0.68 -0.88
O 2.73 -1.57 -0.21
C 1.03 0.33 0.41
C -0.27 0.44 0.49
C -1.57 0.50 0.54
C -2.40 -0.51 1.29
C -3.45 -1.08 0.45
N -4.29 -1.50 -0.23
H 3.38 1.08 -0.83
H 3.33 0.21 -2.39
H 2.06 1.41 -2.01
H 1.72 0.75 1.13
H -2.09 1.31 0.03
H -1.77 -1.31 1.67
H -2.89 -0.03 2.15

16
C[S@@](=O)C=C=CCC#N conformer 3, 1.19 kJ/mol
C 1.56 1.33 0.20
S 0.67 1.98 1.62
O 0.06 3.26 1.19
C -0.66 0.77 1.66
C -0.66 -0.34 0.98
C -0.62 -1.44 0.27
C -1.16 -1.50 -1.14
C -0.07 -1.70 -2.10
N 0.81 -1.85 -2.83
H 0.90 1.31 -0.66
H 2.39 2.02 0.03
H 1.94 0.34 0.43
H -1.46 1.07 2.32
H -0.17 -2.33 0.67
H -1.68 -0.58 -1.39
H -1.86 -2.33 -1.25

16
C[S@@](=O)C=C=CCC#N conformer 4, 1.45 kJ/mol
C -0.14 -2.99 0.46
S 0.51 -2.10 -0.96
O 0.10 -2.87 -2.15
C -0.64 -0.73 -0.82
C -0.19 0.49 -0.71
C 0.32 1.69 -0.59
C 0.62 2.33 0.74
C -0.07 3.62 0.88
N -0.61 4.63 0.98
H 0.02 -2.40 1.36
H -1.19 -3.19 0.29
H 0.42 -3.93 0.51
H -1.69 -0.97 -0.91
H 0.55 2.26 -1.48
H 0.30 1.67 1.55
H 1.69 2.50 0.85

## C[S@@](=O)C=C=CCC1CCC1

conformer,shape,relative energy (kJ/mol)
1,C1-S2-C4-C5 120°; C5-C6-C7-C8 119°; C6-C7-C8-C9 66°,0.00
2,C1-S2-C4-C5 121°; C5-C6-C7-C8 -103°; C6-C7-C8-C9 -50°,1.28
3,C1-S2-C4-C5 120°; C5-C6-C7-C8 -114°; C6-C7-C8-C9 172°,2.22
4,C1-S2-C4-C5 119°; C5-C6-C7-C8 -120°; C6-C7-C8-C9 -73°,3.05
5,C1-S2-C4-C5 121°; C5-C6-C7-C8 117°; C6-C7-C8-C9 72°,3.59

## C[S@@](=O)C=C=CCCCO

conformer,shape,relative energy (kJ/mol)
1,C1-S2-C4-C5 -105°; C5-C6-C7-C8 125°; C6-C7-C8-C9 -59°; C7-C8-C9-O10 74°; C8-C9-O10-H22 -109°; hydrogen bond O10-H···O3 1.87 Å,0.00
2,C1-S2-C4-C5 -119°; C5-C6-C7-C8 -124°; C6-C7-C8-C9 59°; C7-C8-C9-O10 -75°; C8-C9-O10-H22 108°; hydrogen bond O10-H···O3 1.88 Å,1.30
3,C1-S2-C4-C5 106°; C5-C6-C7-C8 104°; C6-C7-C8-C9 -65°; C7-C8-C9-O10 -57°; C8-C9-O10-H22 -68°,16.47
4,C1-S2-C4-C5 121°; C5-C6-C7-C8 118°; C6-C7-C8-C9 -67°; C7-C8-C9-O10 178°; C8-C9-O10-H22 65°,25.89
5,C1-S2-C4-C5 119°; C5-C6-C7-C8 113°; C6-C7-C8-C9 -68°; C7-C8-C9-O10 179°; C8-C9-O10-H22 62°,26.24